Enthalpies of isomers (computed, gas phase, 298.15 K)

**C8H17N3OS (±1 kJ/mol)**

isomer: relative enthalpy (kJ/mol)
NN[C@]12CNCCCO[C@H]1CCS2: 0.0
NN[C@]12CNCCCO[C@@H]1CCS2: 6.4

**C9H9NO3 (±2 kJ/mol)**

CC(=O)c1cccnc1CC(=O)O: 0.0
COC(=O)c1ccc(C(C)=O)nc1: 37.2
O=Cc1cccc(NC(=O)CO)c1: 40.6
O=C(O)C/C(=N\O)c1ccccc1: 138.7
CC(=O)[C@H]1C(=O)N[C@@H]1c1ccco1: 141.9

**C14H18O (±1 kJ/mol)**

C=C(C)[C@H]1CC[C@@H]1c1ccc(OC)cc1: 0.0
C=C(C)[C@H]1CC[C@H]1c1ccc(OC)cc1: 8.2

**C8H9NO2 (±0.9 kJ/mol)**

C=C(C)/C=C/C(=O)OCC#N: 0.0
C=C(C)/C=C\C(=O)OCC#N: 27.1